## Calculated bond strengths of CS(=O)(=O)C1CCN(N)C(=O)C1 (isolated molecules, 298.15 K, some bonds left out, ±0.5 kcal/mol)

bond	radicals formed	bond dissociation enthalpy (kcal/mol)
C-S	C[S](=O)=O + NN1CC[CH]CC1=O	71.0
C-S	methyl radical, [CH3] + NN1CCC([S](=O)=O)CC1=O	72.2
N-N	CS(=O)(=O)C1CC[N]C(=O)C1 + amino radical, [NH2]	76.3
N-H	CS(=O)(=O)C1CCN([NH])C(=O)C1 + hydrogen atom, [H]	83.6
C-H	CS(=O)(=O)C1[CH]C(=O)N(N)CC1 + hydrogen atom, [H]	94.9
C-H	CS(=O)(=O)[C]1CCN(N)C(=O)C1 + hydrogen atom, [H]	98.2
C-H	CS(=O)(=O)C1[CH]CN(N)C(=O)C1 + hydrogen atom, [H]	100.5
C-H	[CH2]S(=O)(=O)C1CCN(N)C(=O)C1 + hydrogen atom, [H]	104.6